Enthalpies of isomers, calculated (isolated molecules, 298.15 K, machine-learned potential, ±1 kJ/mol)

C5H10FN:

| isomer | enthalpy above the lowest of these (kJ/mol) |
| --- | --- |
| CCC/N=C/CF | 0.0 |
| CCC/N=C\CF | 14.3 |

C12H18ClF3N2O5:

| isomer | enthalpy above the lowest of these (kJ/mol) |
| --- | --- |
| CC(=O)N(C(C)=O)[C@H]1[C@H](Cl)C[C@H](OCOC(F)(F)F)C[C@@H]1NO | 0.0 |
| CC(=O)N(C(C)=O)[C@H]1[C@H](Cl)C[C@@H](OCOC(F)(F)F)C[C@@H]1NO | 8.9 |
| CC(=O)N(C(C)=O)[C@H]1[C@H](NO)C[C@H](OCOC(F)(F)F)C[C@H]1Cl | 26.5 |
| CC(=O)N(C(C)=O)[C@H]1[C@H](NO)C[C@@H](OCOC(F)(F)F)C[C@H]1Cl | 40.8 |